Calculated bond dissociation enthalpy by substituent (gas phase, 298.15 K, from a machine-learned potential, ±0.02 eV)

substituent: molecule, product, bond dissociation enthalpy (eV)
nitro: O=[N+]([O-])c1ccc(CF)cc1, O=[N+]([O-])c1[c]cc(CF)cc1 + [H], 5.013
tert-butyl: CC(C)(C)c1ccc(CF)cc1, CC(C)(C)c1[c]cc(CF)cc1 + [H], 4.828
H: FCc1ccccc1 (fluoromethylbenzene), FCc1c[c]ccc1 + [H], 4.886
methyl: Cc1ccc(CF)cc1, Cc1[c]cc(CF)cc1 + [H], 4.881
trifluoromethyl: FCc1ccc(C(F)(F)F)cc1, FCc1c[c]c(C(F)(F)F)cc1 + [H], 4.953
methoxy: COc1ccc(CF)cc1, COc1[c]cc(CF)cc1 + [H], 4.883

trimethylsilyl: CS(=O)COC(=O)OC[Si](C)(C)C, CS(=O)COC(=O)O[CH][Si](C)(C)C + [H], 4.148
isopropyl: CC(C)COC(=O)OCS(C)=O, CC(C)[CH]OC(=O)OCS(C)=O + [H], 4.309
H: COC(=O)OCS(C)=O, [CH2]OC(=O)OCS(C)=O + [H], 4.355
acetamido: CC(=O)NCOC(=O)OCS(C)=O, CC(=O)N[CH]OC(=O)OCS(C)=O + [H], 4.327
4-cyanophenyl: CS(=O)COC(=O)OCc1ccc(C#N)cc1, CS(=O)COC(=O)O[CH]c1ccc(C#N)cc1 + [H], 3.737
hydroxymethyl: CS(=O)COC(=O)OCCO, CS(=O)COC(=O)O[CH]CO + [H], 4.414
acetoxy: CC(=O)OCOC(=O)OCS(C)=O, CC(=O)O[CH]OC(=O)OCS(C)=O + [H], 4.415
methoxycarbonyl: COC(=O)COC(=O)OCS(C)=O, COC(=O)[CH]OC(=O)OCS(C)=O + [H], 4.097
methyl: CCOC(=O)OCS(C)=O, C[CH]OC(=O)OCS(C)=O + [H], 4.278